Computed bond lengths and angles of COC1(/C=N\c2c(B(O)OCSC)nnc3ccccc23)CC1 (isolated molecules, atoms numbered as in the SMILES, hydrogens last)

bond: length (Å)
C1-O2: 1.417
O2-C3: 1.397
C3-C4: 1.487
C4=N5: 1.269
N5-C6: 1.389
C6:C7: 1.388
C7-B8: 1.571
B8-O9: 1.353
B8-O10: 1.361
O10-C11: 1.419
C11-S12: 1.794
S12-C13: 1.802
C7:N14: 1.371
N14:N15: 1.295
N15:C16: 1.367
C16:C17: 1.415
C17:C18: 1.369
C18:C19: 1.415
C19:C20: 1.371
C20:C21: 1.416
C3-C22: 1.502
C22-C23: 1.505
C23-C3: 1.503
C21:C6: 1.418
C21:C16: 1.409

angle: value (degrees)
C1-O2-C3: 111.9
O2-C3-C4: 111.9
O2-C3-C22: 113.8
O2-C3-C23: 116.3
C4-C3-C22: 118.8
C4-C3-C23: 125.9
C22-C3-C23: 60.1
C3-C4-N5: 131.5
C4-N5-C6: 125.4
N5-C6-C7: 122.6
N5-C6-C21: 119.3
C7-C6-C21: 117.7
C6-C7-B8: 127.2
C6-C7-N14: 121.3